Geometry (calculated, isolated molecules, Å, at the energy minimum)

CP(C)[C@@H]1NCN(C=O)[C@@H]2CCCC[C@H]21, C11H21N2OP:

Rotational constants (GHz): 0.659, 0.447, 0.304

36
CP(C)[C@@H]1NCN(C=O)[C@@H]2CCCC[C@H]21
N 1.604 1.208 0.712
H 2.600 1.717 -1.774
C 1.753 2.553 0.828
H -3.040 -2.629 2.790
C 1.354 0.481 -0.526
C 1.395 0.416 1.897
H -0.080 -0.885 -3.896
H 2.101 -0.428 1.864
H -1.943 -1.361 3.336
H 0.356 -1.783 0.770
H 0.431 -1.849 -1.683
H 2.170 -0.395 -2.997
N 0.011 -0.030 1.927
H 1.590 0.978 -3.923
H 2.060 -0.362 -0.534
C -2.073 -2.162 2.607
C 1.417 0.398 -3.016
C -0.251 -0.995 -1.750
H -0.719 0.568 -3.149
H 1.602 1.038 2.762
C -0.302 -0.895 0.793
C 1.596 1.290 -1.792
H 0.885 2.118 -1.848
H 1.810 3.068 -0.136
P -2.036 -1.575 0.864
H -0.154 -0.521 2.796
H -1.306 -2.922 2.757
H -1.259 -1.408 -1.767
H -3.999 -0.276 1.393
C 0.027 -0.224 -3.035
C -0.062 -0.120 -0.511
O 1.845 3.152 1.883
H -3.093 0.477 0.087
H -2.527 0.659 1.761
C -2.996 -0.021 1.051
H -0.766 0.719 -0.542

NC[C@@H]1C[C@@H](F)[C@@]2(O)C[C@H](/N=C\c3ccccc3)[C@@H]2O1, C15H19FN2O2:

Rotational constants (GHz): 0.600, 0.206, 0.183

39
NC[C@@H]1C[C@@H](F)[C@@]2(O)C[C@H](/N=C\c3ccccc3)[C@@H]2O1
C 1.906 -1.869 0.756
H 2.024 -2.723 0.093
H -4.235 -1.099 1.173
H -0.228 -3.451 2.700
H 1.051 -0.214 2.384
C 1.335 2.857 -3.899
H -2.352 -1.871 -0.192
H 2.133 2.569 0.842
H -2.605 -2.974 1.919
H -0.427 1.631 -3.868
H 1.791 -0.495 -1.071
C 2.404 3.352 -3.160
C 2.554 2.985 -1.829
H -3.966 1.000 2.336
C 1.657 2.096 -1.233
H -0.135 -1.865 -0.561
H -1.845 -1.647 2.801
C 0.417 1.999 -3.302
C -2.164 -1.270 0.705
C 1.856 1.742 0.190
C -0.464 -2.912 1.783
N -3.177 0.387 2.182
C 0.575 1.615 -1.975
H 3.113 4.028 -3.617
C -3.391 -0.430 0.995
O -1.114 -0.331 0.374
F -0.475 -3.845 0.744
H 2.767 -1.753 1.408
C 0.525 -1.820 1.457
O 0.562 -1.018 2.615
C 0.037 -1.100 0.208
H -0.157 0.973 -1.504
C 1.469 -0.583 -0.034
H 1.211 3.148 -4.932
H -2.363 0.971 2.040
H -3.610 0.151 0.092
N 1.763 0.601 0.752
H 3.377 3.380 -1.247
C -1.821 -2.216 1.874

NC[C@@H]1C[C@@H](F)[C@]2(O)C[C@H](/N=C/c3ccccc3)[C@@H]2O1, C15H19FN2O2:

Rotational constants (GHz): 0.617, 0.173, 0.150

39
NC[C@@H]1C[C@@H](F)[C@]2(O)C[C@H](/N=C/c3ccccc3)[C@@H]2O1
H 3.530 -0.315 -0.278
C 2.228 -3.344 0.477
C 2.304 -2.048 -0.030
H -1.755 -1.171 -2.575
H -4.097 0.527 -1.186
H -0.198 3.697 2.391
C 4.493 -3.184 1.270
H -1.212 0.967 2.634
H 0.254 -2.130 -0.764
C -1.323 2.001 2.300
F -3.687 2.490 -1.281
C -1.445 -0.524 -1.759
C -2.969 1.205 0.555
H -2.842 0.182 0.914
C -0.697 1.434 -1.251
H -3.817 1.646 1.081
H -2.148 2.437 2.864
C 1.132 -1.477 -0.709
C 3.319 -3.913 1.126
N 1.134 -0.307 -1.202
C -3.272 1.192 -0.927
H 5.343 -3.622 1.774
H 0.179 0.367 -2.893
H 3.253 -4.919 1.515
H -1.596 -1.013 -0.799
H 1.311 -3.908 0.361
C 3.486 -1.319 0.119
H 5.487 -1.320 0.881
H -0.378 2.414 -1.614
C -1.690 1.981 0.827
H -1.793 3.011 0.460
C 4.573 -1.886 0.766
H 0.651 2.358 2.043
O -2.281 1.243 -3.120
O -0.611 1.346 0.153
C -2.056 0.889 -1.774
C -0.055 0.167 -1.848
N -0.100 2.716 2.620
H -2.656 2.129 -3.121

NC[C@@H]1C[C@@H](F)[C@]2(O)C[C@H](/N=C\c3ccccc3)[C@@H]2O1, C15H19FN2O2:

Rotational constants (GHz): 0.499, 0.272, 0.239

39
NC[C@@H]1C[C@@H](F)[C@]2(O)C[C@H](/N=C\c3ccccc3)[C@@H]2O1
H 0.082 2.778 -2.678
O 0.145 0.568 -0.160
F -1.449 0.888 -3.340
H 3.762 -2.372 1.501
C 0.495 -1.552 1.935
H -2.070 2.048 0.577
C 0.715 -3.599 0.672
C 2.686 -2.444 1.432
C 0.669 1.198 -1.324
H 0.052 -0.206 3.583
N -1.351 0.113 2.193
C -0.085 -2.626 1.261
C 2.100 -3.504 0.745
H 2.720 -4.257 0.280
H -1.161 -2.709 1.209
H 0.256 -4.432 0.158
H -3.663 1.255 0.378
H -2.615 -0.927 0.901
C 2.015 1.758 -0.913
H 0.820 0.448 -2.110
O -3.132 -0.182 -1.635
H -0.794 -1.156 -0.832
C -2.119 0.652 -1.113
C -1.024 -0.181 -0.396
H -0.437 2.996 -1.008
H 1.440 2.268 0.964
N 1.844 2.732 0.160
H 2.655 0.912 -0.642
H 2.739 3.102 0.446
C -2.589 1.146 0.262
H 2.338 -0.667 2.583
C -0.311 -0.501 2.598
H -2.405 2.371 -2.381
C -1.634 1.633 -2.155
C 1.886 -1.485 2.037
H -2.828 -0.489 -2.495
C -1.909 -0.097 0.881
C -0.308 2.261 -1.801
H 2.464 2.257 -1.773